A relaxed molecule: calculated positions (Å); atoms in the order of the SMILES, hydrogens last

atom x y z
C1 0.69 1.82 0.68
S2 1.88 0.49 0.74
O3 1.79 -0.11 2.11
C4 1.00 -0.67 -0.34
C5 -0.36 -0.99 0.19
O6 -0.40 -1.50 1.43
C7 -1.51 -0.83 -0.49
C8 -1.63 -0.25 -1.83
O9 -0.75 0.29 -2.48
H10 -0.26 1.48 1.07
H11 0.58 2.15 -0.36
H12 1.09 2.63 1.29
H13 0.94 -0.25 -1.34
H14 1.62 -1.57 -0.33
H15 0.42 -1.22 1.90
H16 -2.43 -1.14 -0.01
H17 -2.65 -0.31 -2.25

Bonds of each atom but hydrogen, with their lengths:
C1: S2 1.79, H10 1.08, H11 1.10, H12 1.09
S2: C1 1.79, O3 1.50, C4 1.81
O3: S2 1.50
C4: S2 1.81, C5 1.49, H13 1.09, H14 1.09
C5: C4 1.49, O6 1.34, C7 1.35
O6: C5 1.34, H15 0.99
C7: C5 1.35, C8 1.47, H16 1.08
C8: C7 1.47, O9 1.22, H17 1.10
O9: C8 1.22

Double bonds: S2=O3, C5=C7, C8=O9

SMILES: C[S@@](=O)C/C(O)=C\C=O